Calculated reaction energies (gas phase, 298.15 K, machine-learned potential, ±0.7 kcal/mol)

reaction,heat of reaction (kcal/mol)
NC1CCC(=O)C(CO)C1 + CO -> COC1(O)CCC(N)CC1CO,-8.4
NC1CCC(=O)C(CO)C1 + ClCl -> NC1CCC(=O)C(CO)C1Cl + Cl,-30.6
NC1CCC(=O)C(CO)C1 + NO -> NC1CCC(=NO)C(CO)C1 + O,-10.3
NC1CCC(=O)C(CO)C1 -> C=C1CC(N)CCC1=O + O,10.2